## Acidities, computed (isolated molecules, 298.15 K, ±0.5 kcal/mol)

### C=CC1CCN(C2CC2)C(=O)C1

ion formed	atom	deprotonation enthalpy (kcal/mol)
C=CC1[CH-]C(=O)N(C2CC2)CC1	C	370.9

### C=CC(O)C=CN

ion formed	atom	deprotonation enthalpy (kcal/mol)
C=CC(O)C=C[NH-]	N	362.9
C=CC([O-])C=CN	O	364.4